Bonds broken and formed (calculated, gas phase, 298.15 K, bond dissociation enthalpies in kJ/mol, machine-learned potential, ±2 kJ/mol):

CCCNC(=O)CN + F → NCC(=O)NCF + CC: ΔH 35.8 kJ/mol
  broken: C-C in CCCNC(=O)CN 344.0, F-H in F 570.3
  formed: C-F in NCC(=O)NCF 455.7, C-H in CC 422.8